A distorted molecule, calculated positions (Å) and forces (kcal/mol/Å, ±0.2). Atoms in the order of the SMILES, hydrogens last

**C=C(/C=C\CO)COC**

Energy above the relaxed shape: 8.6 kcal/mol

C1: at (0.990, 1.942, 0.454); force (-0.3, 0.5, -0.3)
C2: at (0.041, 1.052, 0.749); force (1.0, -0.6, -2.1)
C3: at (0.200, 0.010, 1.795); force (46.2, -36.9, -132.1)
C4: at (0.643, -1.233, 1.589); force (0.8, -0.5, -3.5)
C5: at (1.048, -1.778, 0.253); force (0.5, 0.0, 0.3)
O6: at (-0.005, -2.533, -0.329); force (-0.7, 0.1, -0.2)
C7: at (-1.286, 1.059, 0.035); force (-0.1, 0.4, -0.2)
O8: at (-1.411, -0.041, -0.859); force (0.0, 0.2, -0.2)
C9: at (-0.742, 0.191, -2.086); force (-0.1, -0.1, 0.0)
H10: at (1.947, 1.937, 0.957); force (0.0, -0.2, 0.0)
H11: at (0.821, 2.705, -0.296); force (0.1, -0.1, 0.2)
H12: at (-0.106, 0.250, 2.668); force (-47.7, 37.7, 137.4)
H13: at (0.645, -1.929, 2.419); force (-0.1, 0.3, 0.2)
H14: at (1.888, -2.461, 0.356); force (0.4, -0.2, -0.1)
H15: at (1.356, -0.962, -0.408); force (-0.1, -0.2, 0.3)
H16: at (-0.739, -1.913, -0.427); force (0.1, -0.4, 0.0)
H17: at (-1.419, 1.997, -0.514); force (0.0, -0.1, 0.1)
H18: at (-2.101, 0.953, 0.750); force (-0.1, 0.0, 0.0)
H19: at (-1.193, 1.037, -2.611); force (-0.1, -0.1, 0.0)
H20: at (-0.851, -0.709, -2.683); force (0.1, -0.1, 0.1)
H21: at (0.320, 0.394, -1.933); force (0.0, 0.1, 0.0)

Bond to hydrogen, length, relaxed length, force on H away from its neighbour:
C1–H10 1.081 1.081 0.0
C1–H11 1.083 1.083 -0.2
C3–H12 0.956 1.086 150.3
C4–H13 1.083 1.083 0.0
C5–H14 1.088 1.088 0.4
C5–H15 1.094 1.094 -0.4
O6–H16 0.966 0.966 -0.3
C7–H17 1.095 1.095 -0.1
C7–H18 1.089 1.089 0.1
C9–H19 1.093 1.093 0.0
C9–H20 1.085 1.085 0.0
C9–H21 1.092 1.092 0.0